Enthalpies of isomers (calculated, isolated molecules, 298.15 K, machine-learned potential, ±0.008 eV)

C9H16

| isomer | enthalpy above the lowest of these (eV) |
| --- | --- |
| CC[C@@H]1CC[C@@H]1C1CC1 | 0.064 |
| CC[C@@H]1CC[C@H]1C1CC1 | 0.000 |

C5H8BrN

| isomer | enthalpy above the lowest of these (eV) |
| --- | --- |
| C=C(C)[C@@H]1C[N@]1Br | 0.067 |
| C=C(C)[C@@H]1C[N@@]1Br | 0.000 |